Calculated positions (Å), a relaxed molecule. Atoms in the order of the SMILES, hydrogens last

C#CC/N=C/[Si](C)(C)C:

atom x y z
C1 2.217 -2.873 -2.755
C2 2.226 -2.373 -1.660
C3 2.220 -1.776 -0.325
N4 1.359 -0.596 -0.291
C5 0.339 -0.643 0.477
Si6 -0.830 0.841 0.520
C7 -1.973 0.701 -0.947
C8 -1.802 0.764 2.113
C9 0.190 2.393 0.419
H10 2.214 -3.313 -3.721
H11 3.233 -1.458 -0.076
H12 1.906 -2.527 0.411
H13 0.147 -1.553 1.069
H14 -2.672 1.539 -0.976
H15 -1.400 0.703 -1.875
H16 -2.556 -0.221 -0.913
H17 -1.145 0.828 2.981
H18 -2.366 -0.166 2.186
H19 -2.514 1.588 2.174
H20 -0.450 3.274 0.353
H21 0.827 2.502 1.297
H22 0.832 2.364 -0.460